## Tautomers, computed (isolated molecules, 298.15 K, ±0.8 kcal/mol)

tautomer A: tautomer B; ΔH (A to B) (kcal/mol); ΔG (A to B) (kcal/mol)
- O=C(NC1CC1OC1CNCOC1)c1nccc2ccncc12: OC(=NC1CC1OC1CNCOC1)c1nccc2ccncc12; 11.5; 11.9
- O=C(NC1CCC2CCOC2S1)C1CCCCC1: OC(NC1CCC2CCOC2S1)=C1CCCCC1; 24.1; 24.4
- O=C(NC1CCC2CCOC2S1)C1CCCCC1: OC(=NC1CCC2CCOC2S1)C1CCCCC1; 9.1; 9.7
- O=C(NC1CCCC(OC(F)(F)F)CC1)c1cc(B(O)O)cnn1: OB(O)c1cnnc(C(O)=NC2CCCC(OC(F)(F)F)CC2)c1; 13.5; 13.9
- O=C(NC1CCCC1)c1ccccc1: OC(=NC1CCCC1)c1ccccc1; 13.3; 13.4
- O=C(NC1CCCC1)c1ccnnc1: OC(=NC1CCCC1)c1ccnnc1; 12.8; 13.0
- O=C(NC1CCCCC1)OC(c1cnno1)c1ncno1: OC(=NC1CCCCC1)OC(c1cnno1)c1ncno1; 20.4; 20.9